# Enthalpies of isomers (calculated, isolated molecules, 298.15 K)

## C9H16O3S2 (±0.2 kcal/mol)

isomer,relative enthalpy (kcal/mol)
CC(C)[C@H]1CS[C@@H](C=O)[C@@H]1S(C)(=O)=O,0.0
CC(C)[C@H]1CS[C@H](C=O)[C@@H]1S(C)(=O)=O,2.0
CC(C)[C@H]1CS[C@H](C=O)[C@H]1S(C)(=O)=O,2.1
CC(C)[C@H]1CS[C@@H](C=O)[C@H]1S(C)(=O)=O,6.6

## C16H23NO4S (±0.3 kcal/mol)

isomer,relative enthalpy (kcal/mol)
C#C[C@]1(OC)C[C@H](S(=O)(=O)[C@H]2CC[C@@H]3CCC[C@@H]32)N[C@H]1C=O,0.0
C#C[C@]1(OC)C[C@H](S(=O)(=O)[C@H]2CC[C@@H]3CCC[C@@H]32)N[C@@H]1C=O,1.3
C#C[C@]1(OC)C[C@H](S(=O)(=O)[C@H]2CC[C@H]3CCC[C@H]32)N[C@H]1C=O,3.9
C#C[C@]1(OC)C[C@H](S(=O)(=O)[C@H]2CC[C@@H]3CCC[C@H]32)N[C@@H]1C=O,9.7

## C7H15F2NSi (±0.2 kcal/mol)

isomer,relative enthalpy (kcal/mol)
C/N=C(\C[Si](C)(C)C)C(F)F,0.0
C/N=C(/C[Si](C)(C)C)C(F)F,4.4

## C5H8F3NO2 (±0.5 kcal/mol)

isomer,relative enthalpy (kcal/mol)
N[C@H](CC(=O)O)CC(F)(F)F,0.0
NCCC(=O)OCC(F)(F)F,14.9
NCCOC(=O)CC(F)(F)F,15.1
COCC(=O)NCC(F)(F)F,20.8
C[C@H](C[N+](=O)[O-])CC(F)(F)F,73.1

## C3H5Br2NO2 (±0.4 kcal/mol)

isomer,relative enthalpy (kcal/mol)
O=C(NCBr)OCBr,0.0
N[C@H](Br)C(=O)OCBr,7.2

## C12H20FN7O (±0.3 kcal/mol)

isomer,relative enthalpy (kcal/mol)
CN(C)c1ncn(C(=O)N[C@H]2C[C@@]3(F)NCCC[C@H]3N2)n1,0.0
CN(C)c1ncn(C(=O)N[C@H]2C[C@]3(F)NCCC[C@H]3N2)n1,1.2
CN(C)c1ncn(C(=O)N[C@H]2C[C@]3(F)NCCC[C@@H]3N2)n1,3.6
CN(C)c1ncn(C(=O)N[C@H]2C[C@@]3(F)NCCC[C@@H]3N2)n1,5.5

## C14H28N2O4S (±0.3 kcal/mol)

isomer,relative enthalpy (kcal/mol)
CC[C@]1(S(=O)(=O)C2CCNCC2)[C@H](OC)[C@H]1OCN(C)C,0.0
CC[C@@]1(S(=O)(=O)C2CCNCC2)[C@@H](OC)[C@H]1OCN(C)C,0.5
CC[C@]1(S(=O)(=O)C2CCNCC2)[C@@H](OC)[C@@H]1OCN(C)C,1.2
CC[C@]1(S(=O)(=O)C2CCNCC2)[C@@H](OC)[C@H]1OCN(C)C,3.1

## C11H18BrN5 (±0.3 kcal/mol)

isomer,relative enthalpy (kcal/mol)
CC(C)(C)[C@H]1C[C@@H]1NCc1nc(N)nnc1Br,0.0
CC(C)(C)[C@H]1C[C@H]1NCc1nc(N)nnc1Br,4.1